# Conformers, calculated (gas phase, atoms numbered as in the SMILES, hydrogens last, from a machine-learned potential, ±0.1 kcal/mol)

## O=[N+]([O-])c1ccc(COC(=S)C[C@@H]2CO2)cc1

conformer: shape | relative energy (kcal/mol)
1: O1-N2-C4-C5 -178°; C6-C7-C8-O9 -31°; C7-C8-O9-C10 -76°; C8-O9-C10-S11 -5°; O9-C10-C12-C13 -92° | 0.00
2: O1-N2-C4-C5 -180°; C6-C7-C8-O9 57°; C7-C8-O9-C10 82°; C8-O9-C10-S11 4°; O9-C10-C12-C13 93° | 1.32
3: O1-N2-C4-C5 179°; C6-C7-C8-O9 109°; C7-C8-O9-C10 175°; C8-O9-C10-S11 2°; O9-C10-C12-C13 47° | 1.80
4: O1-N2-C4-C5 -180°; C6-C7-C8-O9 84°; C7-C8-O9-C10 177°; C8-O9-C10-S11 1°; O9-C10-C12-C13 76° | 1.88
5: O1-N2-C4-C5 -1°; C6-C7-C8-O9 51°; C7-C8-O9-C10 -179°; C8-O9-C10-S11 1°; O9-C10-C12-C13 55° | 2.12

## CP(C)c1ccc(-c2ccc(Cl)cc2)s1

1: C1-P2-C4-C5 128°; C6-C7-C8-C9 27° | 0.00
2: C1-P2-C4-C5 121°; C6-C7-C8-C9 152° | 0.03
3: C1-P2-C4-C5 45°; C6-C7-C8-C9 152° | 1.40
4: C1-P2-C4-C5 -48°; C6-C7-C8-C9 -27° | 1.82

## C[C@@H]1[C@@H](NC(=O)Nc2nnn[nH]2)[C@H](O)CC[C@@]1(S)Br

1: C2-C3-N4-C5 -134°; C3-N4-C5-O6 154°; N4-C5-N7-C8 -179°; C5-N7-C8-N9 175°; C3-C13-O14-H29 176°; C1 on C2 equatorial; N4 on C3 equatorial; O14 on C13 equatorial; S18 on C17 axial; Br19 on C17 equatorial; hydrogen bond N7-H···O14 1.96 Å; hydrogen bond N12-H···O6 2.09 Å | 0.00
2: C2-C3-N4-C5 -97°; C3-N4-C5-O6 -12°; N4-C5-N7-C8 176°; C5-N7-C8-N9 -177°; C3-C13-O14-H29 47°; C1 on C2 equatorial; N4 on C3 equatorial; O14 on C13 equatorial; S18 on C17 axial; Br19 on C17 equatorial; hydrogen bond N12-H···O6 2.13 Å | 1.37
3: C2-C3-N4-C5 -151°; C3-N4-C5-O6 -2°; N4-C5-N7-C8 0°; C5-N7-C8-N9 -2°; C3-C13-O14-H29 -16°; C1 on C2 equatorial; N4 on C3 equatorial; O14 on C13 equatorial; S18 on C17 axial; Br19 on C17 equatorial; hydrogen bond N4-H···N9 1.94 Å; hydrogen bond O14-H···O6 1.98 Å | 1.65
4: C2-C3-N4-C5 -103°; C3-N4-C5-O6 13°; N4-C5-N7-C8 -175°; C5-N7-C8-N9 176°; C3-C13-O14-H29 -172°; C1 on C2 equatorial; N4 on C3 equatorial; O14 on C13 equatorial; S18 on C17 axial; Br19 on C17 equatorial; hydrogen bond N12-H···O6 2.12 Å | 1.96
5: C2-C3-N4-C5 64°; C3-N4-C5-O6 -12°; N4-C5-N7-C8 178°; C5-N7-C8-N9 -179°; C3-C13-O14-H29 174°; C1 on C2 equatorial; N4 on C3 equatorial; O14 on C13 equatorial; S18 on C17 axial; Br19 on C17 equatorial; hydrogen bond N12-H···O6 2.12 Å | 2.83

## CC(=O)Oc1ncccc1C(C)(C)C

1: C1-C2-O4-C5 -170°; C2-O4-C5-N6 68°; C9-C10-C11-C12 0° | 0.00
2: C1-C2-O4-C5 21°; C2-O4-C5-N6 50°; C9-C10-C11-C12 -1° | 1.91
3: C1-C2-O4-C5 -172°; C2-O4-C5-N6 88°; C9-C10-C11-C12 174° | 2.16
4: C1-C2-O4-C5 12°; C2-O4-C5-N6 63°; C9-C10-C11-C12 -171° | 5.10

## CN(C)[C@@H]1CC(=O)N(N)C1

1: C1-N2-C4-C5 -62°; C6-N8-N9-H20 -20° | 0.00
2: C1-N2-C4-C5 -170°; C6-N8-N9-H20 -95° | 1.38
3: C1-N2-C4-C5 55°; C6-N8-N9-H20 -99° | 1.47
4: C1-N2-C4-C5 -74°; C6-N8-N9-H20 -10° | 2.09

## N#C[C@@](O)(CC1CC1)C(N)=O

1: C2-C3-O4-H12 -126°; C2-C3-C5-C6 177°; C3-C5-C6-C7 -90°; C2-C3-C9-N10 -49°; C3-C9-N10-H20 175°; hydrogen bond O4-H···O11 1.94 Å | 0.00
2: C2-C3-O4-H12 -150°; C2-C3-C5-C6 59°; C3-C5-C6-C7 156°; C2-C3-C9-N10 -22°; C3-C9-N10-H20 -179°; hydrogen bond O4-H···O11 2.09 Å | 0.25
3: C2-C3-O4-H12 -132°; C2-C3-C5-C6 172°; C3-C5-C6-C7 152°; C2-C3-C9-N10 -48°; C3-C9-N10-H20 19°; hydrogen bond O4-H···O11 1.96 Å | 0.45
4: C2-C3-O4-H12 -130°; C2-C3-C5-C6 -60°; C3-C5-C6-C7 -83°; C2-C3-C9-N10 -45°; C3-C9-N10-H20 177°; hydrogen bond O4-H···O11 1.95 Å | 0.78
5: C2-C3-O4-H12 80°; C2-C3-C5-C6 -63°; C3-C5-C6-C7 -87°; C2-C3-C9-N10 122°; C3-C9-N10-H20 -5° | 0.93